Conformers (computed, gas phase, atoms numbered as in the SMILES, hydrogens last, from a machine-learned potential, ±0.1 kcal/mol)

CC(=O)NC[C@H](C)CO[C@@]1(O)C[C@H](O)O[C@@H](/C=C/C2CCCC2)S1

conformer: shape | ΔE (kcal/mol)
1: C1-C2-N4-C5 -179°; C2-N4-C5-C6 80°; N4-C5-C6-C7 -177°; C5-C6-C8-O9 64°; C6-C8-O9-C10 -153°; O9 on C10 equatorial; O11 on C10 axial; O14 on C13 axial; C17 on C16 equatorial; hydrogen bond O14-H···O11 1.93 Å | 0.00
2: C1-C2-N4-C5 173°; C2-N4-C5-C6 -106°; N4-C5-C6-C7 51°; C5-C6-C8-O9 59°; C6-C8-O9-C10 169°; O9 on C10 equatorial; O11 on C10 axial; O14 on C13 axial; C17 on C16 equatorial; hydrogen bond N4-H···O9 2.22 Å; hydrogen bond O14-H···O11 1.94 Å | 1.22
3: C1-C2-N4-C5 -179°; C2-N4-C5-C6 76°; N4-C5-C6-C7 174°; C5-C6-C8-O9 52°; C6-C8-O9-C10 164°; O9 on C10 equatorial; O11 on C10 axial; O14 on C13 axial; C17 on C16 equatorial; hydrogen bond O14-H···O11 1.94 Å | 1.36
4: C1-C2-N4-C5 -172°; C2-N4-C5-C6 78°; N4-C5-C6-C7 -172°; C5-C6-C8-O9 -72°; C6-C8-O9-C10 154°; O9 on C10 equatorial; O11 on C10 axial; O14 on C13 axial; C17 on C16 equatorial; hydrogen bond O11-H···O14 1.92 Å | 1.64
5: C1-C2-N4-C5 -177°; C2-N4-C5-C6 -102°; N4-C5-C6-C7 72°; C5-C6-C8-O9 -39°; C6-C8-O9-C10 -101°; O9 on C10 equatorial; O11 on C10 axial; O14 on C13 axial; C17 on C16 equatorial; hydrogen bond O14-H···O11 1.95 Å | 2.71

CC(=O)NC[C@H](C)c1nncc(C)n1

1: C1-C2-N4-C5 167°; C2-N4-C5-C6 -87°; N4-C5-C6-C7 -177°; C5-C6-C8-N9 -93° | 0.00
2: C1-C2-N4-C5 -180°; C2-N4-C5-C6 -103°; N4-C5-C6-C7 57°; C5-C6-C8-N9 16° | 0.10
3: C1-C2-N4-C5 -174°; C2-N4-C5-C6 81°; N4-C5-C6-C7 -177°; C5-C6-C8-N9 10° | 0.11
4: C1-C2-N4-C5 177°; C2-N4-C5-C6 175°; N4-C5-C6-C7 -174°; C5-C6-C8-N9 -83°; hydrogen bond N4-H···N9 2.22 Å | 1.54
5: C1-C2-N4-C5 178°; C2-N4-C5-C6 -177°; N4-C5-C6-C7 -176°; C5-C6-C8-N9 -91° | 1.57

CC(=O)NC[C@H](Oc1cc2ocnc2cn1)C(F)F

1: C1-C2-N4-C5 172°; C2-N4-C5-C6 -93°; N4-C5-C6-O7 47°; C5-C6-O7-C8 77°; C6-O7-C8-C9 -171° | 0.00
2: C1-C2-N4-C5 177°; C2-N4-C5-C6 -80°; N4-C5-C6-O7 -63°; C5-C6-O7-C8 157°; C6-O7-C8-C9 -172° | 0.43
3: C1-C2-N4-C5 -173°; C2-N4-C5-C6 77°; N4-C5-C6-O7 -171°; C5-C6-O7-C8 154°; C6-O7-C8-C9 -170° | 0.86
4: C1-C2-N4-C5 169°; C2-N4-C5-C6 -96°; N4-C5-C6-O7 46°; C5-C6-O7-C8 149°; C6-O7-C8-C9 -166° | 1.08
5: C1-C2-N4-C5 -179°; C2-N4-C5-C6 179°; N4-C5-C6-O7 -71°; C5-C6-O7-C8 105°; C6-O7-C8-C9 159°; hydrogen bond N4-H···N16 2.12 Å | 1.69

CC(=O)NC[C@H](Oc1cn[nH]n1)C(=O)O

1: C1-C2-N4-C5 178°; C2-N4-C5-C6 -105°; N4-C5-C6-O7 59°; C5-C6-O7-C8 147°; C6-O7-C8-C9 -157°; hydrogen bond O15-H···N12 1.85 Å | 0.00
2: C1-C2-N4-C5 -173°; C2-N4-C5-C6 81°; N4-C5-C6-O7 -170°; C5-C6-O7-C8 167°; C6-O7-C8-C9 -178° | 0.10
3: C1-C2-N4-C5 -174°; C2-N4-C5-C6 70°; N4-C5-C6-O7 1°; C5-C6-O7-C8 78°; C6-O7-C8-C9 170°; hydrogen bond O15-H···O3 1.70 Å | 0.11
4: C1-C2-N4-C5 -173°; C2-N4-C5-C6 92°; N4-C5-C6-O7 58°; C5-C6-O7-C8 81°; C6-O7-C8-C9 179° | 0.31
5: C1-C2-N4-C5 175°; C2-N4-C5-C6 -70°; N4-C5-C6-O7 -49°; C5-C6-O7-C8 -68°; C6-O7-C8-C9 -171° | 1.31

CC(=O)NC[C@]1(C)N[C@@H](F)CO1

1: C1-C2-N4-C5 -178°; C2-N4-C5-C6 102°; N4-C5-C6-C7 -59° | 0.00
2: C1-C2-N4-C5 177°; C2-N4-C5-C6 -101°; N4-C5-C6-C7 69° | 0.72
3: C1-C2-N4-C5 -175°; C2-N4-C5-C6 124°; N4-C5-C6-C7 178° | 0.92
4: C1-C2-N4-C5 179°; C2-N4-C5-C6 63°; N4-C5-C6-C7 34°; hydrogen bond N8-H···O3 2.18 Å | 1.38
5: C1-C2-N4-C5 174°; C2-N4-C5-C6 -93°; N4-C5-C6-C7 -69° | 1.39